Relaxed molecules, calculated positions (Å). Atoms in no particular order

atom x y z
H1 2.806 1.955 0.592
H2 3.323 -0.285 -0.364
C3 -0.247 0.855 0.361
C4 -1.540 1.388 0.677
C5 1.248 -0.847 -0.440
O6 -0.781 -2.554 -0.882
C7 2.011 1.257 0.363
H8 1.416 -1.829 -0.854
H9 -1.586 -3.056 -1.054
C10 -1.199 -1.332 -0.474
C11 -2.588 1.906 0.969
C12 2.302 0.006 -0.170
O13 -2.364 -1.055 -0.383
N14 0.779 1.681 0.628
H15 -3.526 2.338 1.213
C16 -0.056 -0.429 -0.179

Bonds of each atom but hydrogen, with their lengths:
C3: C4 1.434, N14 1.344, C16 1.406
C4: C3 1.434, C11 1.205
C5: H8 1.079, C12 1.383, C16 1.394
O6: H9 0.964, C10 1.354
C7: H1 1.082, C12 1.391, N14 1.330
C10: O6 1.354, O13 1.201, C16 1.486
C11: C4 1.205, H15 1.061
C12: H2 1.079, C5 1.383, C7 1.391
O13: C10 1.201
N14: C3 1.344, C7 1.330
C16: C3 1.406, C5 1.394, C10 1.486

Double bond: C10=O13
Triple bond: C4#C11
Aromatic bonds: C3:N14, C3:C16, C5:C12, C5:C16, C7:C12, C7:N14

SMILES: C#Cc1ncccc1C(=O)O

Atoms in the order of the SMILES: C11, C4, C3, N14, C7, C12, C5, C16, C10, O13, O6

---

atom x y z
C1 -1.570 -0.718 -0.886
C2 -2.589 -1.627 -0.198
C3 0.929 -0.282 -1.082
H4 -1.218 1.417 -1.093
C5 -1.912 0.739 -0.594
F6 4.681 1.734 2.510
C7 -1.648 -0.967 -2.392
H8 -3.580 -1.458 -0.622
H9 -1.881 0.946 0.476
C10 1.640 0.909 0.972
H11 2.479 1.143 -1.045
H12 1.290 1.932 1.127
C13 -0.008 -0.938 1.111
F14 2.707 2.384 3.087
O15 2.992 0.825 1.523
H16 -2.671 -0.821 -2.739
H17 0.834 -0.004 2.800
H18 -0.600 -1.609 1.719
C19 1.725 0.605 -0.486
H20 -2.337 -2.679 -0.343
H21 -1.353 -1.990 -2.637
H22 -2.918 0.964 -0.952
H23 -1.012 -0.282 -2.951
H24 1.051 -0.456 -2.143
H25 -2.651 -1.432 0.871
H26 0.009 -2.125 -0.632
F27 3.507 2.965 1.184
C28 0.782 -0.055 1.721
C29 3.457 1.951 2.062
C30 -0.135 -1.067 -0.376

Bonds of each atom but hydrogen, with their lengths:
C1: C2 1.529, C5 1.525, C7 1.528, C30 1.562
C2: C1 1.529, H8 1.091, H20 1.091, H25 1.088
C3: C19 1.333, H24 1.082, C30 1.499
C5: C1 1.525, H4 1.091, H9 1.090, H22 1.091
F6: C29 1.321
C7: C1 1.528, H16 1.090, H21 1.093, H23 1.089
C10: H12 1.092, O15 1.462, C19 1.492, C28 1.492
C13: H18 1.082, C28 1.333, C30 1.498
F14: C29 1.342
O15: C10 1.462, C29 1.332
C19: C3 1.333, C10 1.492, H11 1.082
F27: C29 1.342
C28: C10 1.492, C13 1.333, H17 1.081
C29: F6 1.321, F14 1.342, O15 1.332, F27 1.342
C30: C1 1.562, C3 1.499, C13 1.498, H26 1.098

Double bonds: C3=C19, C13=C28

C10 [C@H]: H12, O15, C28 anticlockwise seen from C19

SMILES: CC(C)(C)[C@H]1C=C[C@H](OC(F)(F)F)C=C1

Atoms in the order of the SMILES: C7, C1, C2, C5, C30, C3, C19, C10, O15, C29, F27, F14, F6, C28, C13